# Reaction enthalpies from bond strengths, calculated (isolated molecules, 298.15 K, bond dissociation enthalpies in kJ/mol, ±1.9 kJ/mol)

CSC(=O)CCF + C → CC + O=C(S)CCF: ΔH 16 kJ/mol
  broken: C-S in CSC(=O)CCF 327, C-H in C 438
  formed: C-C in CC 377, S-H in O=C(S)CCF 372

CSC(=O)CCO + Cl → CSC(=O)Cl + CCO: ΔH 30 kJ/mol
  broken: C-C in CSC(=O)CCO 356, Cl-H in Cl 431
  formed: C-Cl in CSC(=O)Cl 331, C-H in CCO 426